Enthalpies of homolysis of FCC=NCS, computed (gas phase, 298.15 K, from a machine-learned potential, ±1.8 kJ/mol)

bond: radicals formed, enthalpy of homolysis (kJ/mol)
C-S: [CH2]N=CCF + sulfanyl radical ([SH]), 259.3
C-N: [N]=CCF + [CH2]S, 290.2
C-H: FCC=N[CH]S + hydrogen atom ([H]), 340.8
C-H: F[CH]C=NCS + hydrogen atom ([H]), 363.2
S-H: FCC=NC[S] + hydrogen atom ([H]), 366.1
C-C: [CH2]F + [CH]=NCS, 378.8
C-H: FC[C]=NCS + hydrogen atom ([H]), 411.3
C-F: fluorine atom ([F]) + [CH2]C=NCS, 412.7